Heats of reaction, computed (gas phase, 298.15 K, ±0.7 kcal/mol):

reaction: ΔH (kcal/mol)
C=CC(CF)CC(C=C)C(C)(C)C + [H][H] -> C=CC(CC(CC)CF)C(C)(C)C: -29.0
CCC(C)OC(=O)CC1CCC1 + C -> CC1CCC1 + CCC(C)OC(C)=O: 2.9
O=P(O)(O)OCc1ccc(F)cc1 + O -> O=P(O)(O)O + OCc1ccc(F)cc1: 3.9
OCCC1SCCC1B(O)O + ClCl -> OCC(Cl)C1SCCC1B(O)O + Cl: -32.7
CC(=O)c1cnc(C(C)(C)C)cn1 + C -> CC + CC(C)(C)c1cnc(C=O)cn1: 10.1
COCC(N)(O)CC(C)(C)C + ClCl -> COC(Cl)C(N)(O)CC(C)(C)C + Cl: -32.5